## Enthalpies of isomers (computed, isolated molecules, 298.15 K)

### C4H3F2N3O (±0.02 eV)

isomer: enthalpy above the lowest of these (eV)
Oc1cnc(C(F)F)nn1: 0.000
O/N=C/n1nc(F)cc1F: 1.774

### C8H10O3 (±0.009 eV)

O=C(O)/C=C/[C@H]1C[C@H]1[C@H]1CO1: 0.000
O=C(O)/C=C\[C@H]1C[C@H]1[C@H]1CO1: 0.030
O=C(O)/C=C/[C@H]1C[C@H]1[C@@H]1CO1: 0.098
O=C(O)/C=C\[C@H]1C[C@H]1[C@@H]1CO1: 0.115

### C10H19NO3S (±0.011 eV)

CO[C@]1(S(C)(=O)=O)C[C@@H]2CNCCC[C@@H]21: 0.000
CO[C@]1(S(C)(=O)=O)C[C@H]2CNCCC[C@H]21: 0.041
CO[C@]1(S(C)(=O)=O)C[C@@H]2CNCCC[C@H]21: 0.062
CO[C@]1(S(C)(=O)=O)C[C@H]2CNCCC[C@@H]21: 0.097

### C18H30ClF2NO (±0.014 eV)

C[C@H]1CCC[C@H](Cl)N[C@]1(C(F)F)[C@@H](O)[C@H]1CC[C@H]2CCCC[C@H]21: 0.000
C[C@H]1CCC[C@H](Cl)N[C@@]1(C(F)F)[C@H](O)[C@H]1CC[C@@H]2CCCC[C@@H]21: 0.103
C[C@H]1CCC[C@H](Cl)N[C@]1(C(F)F)[C@@H](O)[C@H]1CC[C@@H]2CCCC[C@@H]21: 0.140
C[C@H]1CCC[C@H](Cl)N[C@@]1(C(F)F)[C@@H](O)[C@H]1CC[C@@H]2CCCC[C@H]21: 0.233